**Computed geometry and vibrations (isolated molecules, Å, at the energy minimum)**

CC(=O)Nc1c(S(=O)(=O)Nc2nnno2)n[nH]c1Cl, C6H6ClN7O4S

Vibrational wavenumbers, cm⁻¹: 23, 28, 48, 62, 77, 84, 104, 136, 151, 172, 184, 225, 271, 291, 311, 330, 338, 361, 393, 409, 418, 477, 542, 564, 569, 590, 614, 647, 670, 674, 678, 712, 723, 775, 820, 839, 902, 971, 995, 1001, 1032, 1039, 1060, 1123, 1171, 1196, 1244, 1278, 1298, 1370, 1402, 1410, 1427, 1439, 1467, 1475, 1491, 1496, 1513, 1524, 1605, 1626, 1754, 3057, 3135, 3169, 3391, 3636, 3658
Zero-point energy: 99.6 kcal/mol
Entropy at 298.15 K (vibrations below 60 cm^-1 counted as 60): 567.7 J/(mol K)
Rotational constants (GHz): 0.461, 0.243, 0.209

25
CC(=O)Nc1c(S(=O)(=O)Nc2nnno2)n[nH]c1Cl C6H6ClN7O4S
C 2.624 -1.342 -2.169
C 1.728 -0.510 -1.300
O 0.753 0.080 -1.730
N 2.065 -0.476 0.025
C 1.232 0.098 0.988
C -0.126 -0.165 1.290
S -1.207 -1.291 0.492
O -0.382 -2.259 -0.140
O -2.260 -1.626 1.371
N -1.839 -0.394 -0.753
C -2.762 0.601 -0.560
N -2.814 1.697 -1.265
N -3.923 2.332 -0.772
N -4.481 1.698 0.143
O -3.723 0.483 0.330
N -0.580 0.598 2.275
N 0.473 1.340 2.630
C 1.571 1.083 1.888
Cl 3.044 1.882 2.133
H 2.166 -2.325 -2.269
H 2.682 -0.886 -3.152
H 3.623 -1.460 -1.754
H 2.852 -1.019 0.334
H -1.105 -0.136 -1.418
H 0.389 1.999 3.384

CN(C)CC#C[S@@](C)=O, C6H11NOS

Vibrational wavenumbers, cm⁻¹: 12, 53, 56, 112, 165, 235, 251, 258, 290, 310, 341, 391, 413, 418, 438, 537, 654, 691, 840, 953, 971, 979, 1000, 1070, 1074, 1124, 1131, 1192, 1194, 1311, 1331, 1356, 1359, 1444, 1453, 1463, 1470, 1477, 1490, 1503, 1509, 1523, 2226, 2964, 2975, 3048, 3052, 3079, 3083, 3098, 3126, 3129, 3159, 3164
Zero-point energy: 102.9 kcal/mol
Entropy at 298.15 K (vibrations below 60 cm^-1 counted as 60): 441.2 J/(mol K)
Rotational constants (GHz): 2.700, 0.606, 0.586

20
CN(C)CC#C[S@@](C)=O C6H11NOS
C 1.038 1.936 0.916
N -0.121 1.361 1.580
C -1.321 1.538 0.782
C 0.097 -0.035 1.921
C 0.319 -0.920 0.762
C 0.492 -1.567 -0.248
S 0.902 -2.592 -1.578
C -0.510 -2.118 -2.588
O 2.103 -2.060 -2.246
H 1.250 1.468 -0.054
H 1.914 1.823 1.553
H 0.863 2.998 0.757
H -1.256 1.046 -0.199
H -2.178 1.132 1.318
H -1.487 2.601 0.623
H -0.766 -0.399 2.479
H 0.964 -0.102 2.579
H -0.423 -2.680 -3.515
H -1.425 -2.380 -2.062
H -0.453 -1.050 -2.780

C1CC(C2CCC2)C1 (cyclobutylcyclobutane), C8H14

Vibrational wavenumbers, cm⁻¹: 72, 106, 150, 165, 336, 351, 421, 579, 662, 748, 780, 792, 854, 907, 912, 935, 938, 958, 959, 982, 1014, 1016, 1070, 1094, 1144, 1198, 1208, 1214, 1232, 1256, 1257, 1258, 1262, 1264, 1272, 1283, 1288, 1294, 1328, 1422, 1482, 1482, 1490, 1490, 1516, 1518, 3021, 3033, 3049, 3050, 3053, 3054, 3066, 3066, 3110, 3110, 3113, 3114, 3129, 3130
Zero-point energy: 127.3 kcal/mol
Entropy at 298.15 K (vibrations below 60 cm^-1 counted as 60): 361.1 J/(mol K)
Rotational constants (GHz): 5.318, 1.180, 1.030

22
C1CC(C2CCC2)C1 C8H14
C -1.405 0.217 2.426
C 0.072 0.339 1.990
C -0.410 0.353 0.520
C 0.405 -0.356 -0.522
C 1.733 0.281 -0.999
C 1.407 -0.217 -2.424
C -0.071 -0.333 -1.994
C -1.734 -0.287 1.003
H -1.843 1.198 2.607
H -1.637 -0.435 3.264
H 0.646 1.190 2.349
H 0.623 -0.578 2.202
H -0.594 1.384 0.203
H 0.585 -1.389 -0.210
H 1.676 1.369 -0.939
H 2.659 -0.053 -0.535
H 1.842 -1.198 -2.607
H 1.645 0.437 -3.260
H -0.615 0.590 -2.202
H -0.651 -1.177 -2.361
H -2.662 0.042 0.542
H -1.672 -1.375 0.948

C[C@@H]1CN[C@@]2(C(=O)OC(=O)O)CCOCC[C@@H]12, C11H17NO5

Vibrational wavenumbers, cm⁻¹: 24, 31, 62, 95, 102, 142, 163, 181, 221, 229, 250, 272, 326, 333, 361, 378, 391, 437, 464, 472, 534, 538, 573, 588, 628, 683, 737, 770, 780, 842, 853, 854, 869, 882, 910, 918, 949, 965, 985, 997, 1033, 1064, 1072, 1093, 1107, 1116, 1155, 1162, 1164, 1186, 1198, 1206, 1228, 1239, 1264, 1269, 1298, 1313, 1329, 1355, 1356, 1369, 1377, 1390, 1406, 1414, 1419, 1432, 1463, 1473, 1484, 1491, 1499, 1504, 1507, 1508, 1527, 1752, 1924, 2934, 2981, 2994, 3023, 3029, 3041, 3043, 3063, 3081, 3102, 3102, 3105, 3106, 3108, 3109, 3381, 3545
Zero-point energy: 179.7 kcal/mol
Entropy at 298.15 K (vibrations below 60 cm^-1 counted as 60): 520.7 J/(mol K)
Rotational constants (GHz): 0.670, 0.365, 0.291

34
C[C@@H]1CN[C@@]2(C(=O)OC(=O)O)CCOCC[C@@H]12 C11H17NO5
C 2.601 -1.641 0.843
C 1.942 -0.772 -0.213
C 2.206 0.720 -0.051
N 1.091 1.301 -0.790
C -0.089 0.587 -0.324
C -0.522 1.062 1.071
O -0.956 0.360 1.957
O -0.406 2.409 1.173
C -0.774 3.167 2.308
O -0.629 4.340 2.250
O -1.242 2.483 3.325
C -1.275 0.868 -1.255
C -2.504 -0.014 -1.059
O -2.444 -1.217 -1.794
C -1.566 -2.186 -1.259
C -0.091 -1.813 -1.329
C 0.397 -0.882 -0.226
H 2.251 -1.367 1.839
H 3.686 -1.534 0.824
H 2.368 -2.694 0.684
H 2.304 -1.062 -1.202
H 2.198 0.991 1.018
H 3.158 1.037 -0.472
H 1.003 2.301 -0.665
H -1.260 1.528 3.091
H -0.920 0.752 -2.278
H -1.558 1.917 -1.133
H -3.381 0.509 -1.437
H -2.675 -0.230 0.003
H -1.843 -2.406 -0.219
H -1.745 -3.081 -1.852
H 0.484 -2.740 -1.239
H 0.135 -1.400 -2.315
H 0.058 -1.294 0.725

C[C@@H]1CN[C@]2(C(=O)OC(=O)O)CCOCC[C@@H]12, C11H17NO5

Vibrational wavenumbers, cm⁻¹: 35, 56, 68, 105, 115, 140, 149, 200, 207, 245, 264, 266, 290, 311, 345, 379, 405, 430, 472, 495, 528, 541, 591, 620, 653, 686, 760, 778, 788, 820, 848, 851, 869, 877, 884, 918, 943, 956, 973, 990, 1035, 1055, 1070, 1096, 1104, 1111, 1138, 1159, 1166, 1175, 1202, 1217, 1237, 1251, 1262, 1277, 1290, 1318, 1322, 1343, 1362, 1365, 1372, 1394, 1403, 1407, 1414, 1420, 1447, 1487, 1492, 1495, 1504, 1508, 1508, 1520, 1531, 1753, 1918, 3007, 3012, 3016, 3023, 3028, 3040, 3061, 3071, 3082, 3086, 3101, 3103, 3104, 3111, 3129, 3360, 3533
Zero-point energy: 179.9 kcal/mol
Entropy at 298.15 K (vibrations below 60 cm^-1 counted as 60): 517.5 J/(mol K)
Rotational constants (GHz): 0.728, 0.395, 0.328

34
C[C@@H]1CN[C@]2(C(=O)OC(=O)O)CCOCC[C@@H]12 C11H17NO5
C 2.097 -0.532 2.689
C 1.011 0.144 1.867
C -0.409 -0.105 2.415
N -1.076 -0.888 1.365
C -0.532 -0.462 0.074
C -1.109 0.908 -0.241
O -0.659 1.963 0.149
O -2.294 0.793 -0.897
C -3.102 1.881 -1.282
O -4.096 1.640 -1.880
O -2.670 3.070 -0.934
C -0.851 -1.489 -1.007
C -0.534 -0.990 -2.425
O 0.342 0.125 -2.443
C 1.663 -0.149 -1.991
C 1.855 0.343 -0.568
C 0.964 -0.388 0.422
H 1.901 -1.602 2.771
H 3.077 -0.400 2.229
H 2.145 -0.118 3.696
H 1.196 1.218 1.838
H -0.396 -0.682 3.339
H -0.910 0.847 2.614
H -2.086 -0.843 1.401
H -1.819 2.971 -0.449
H -0.278 -2.382 -0.758
H -1.905 -1.760 -0.954
H -1.441 -0.639 -2.909
H -0.116 -1.801 -3.029
H 2.343 0.370 -2.665
H 1.867 -1.223 -2.066
H 2.900 0.202 -0.281
H 1.651 1.414 -0.539
H 1.274 -1.438 0.452

C[C@@H]1CN[C@]2(C(=O)OC(=O)O)CCOCC[C@H]12, C11H17NO5

Vibrational wavenumbers, cm⁻¹: 32, 45, 73, 110, 123, 154, 164, 200, 210, 231, 267, 297, 308, 338, 356, 380, 401, 422, 456, 490, 527, 581, 598, 635, 666, 729, 760, 779, 789, 816, 832, 847, 856, 878, 880, 904, 943, 959, 979, 988, 1023, 1031, 1057, 1068, 1095, 1102, 1134, 1143, 1167, 1171, 1190, 1214, 1238, 1248, 1274, 1278, 1283, 1306, 1323, 1337, 1349, 1356, 1373, 1390, 1397, 1412, 1419, 1421, 1450, 1487, 1494, 1503, 1506, 1508, 1511, 1522, 1525, 1754, 1919, 2993, 3007, 3019, 3040, 3046, 3059, 3071, 3076, 3087, 3090, 3106, 3112, 3113, 3124, 3130, 3351, 3546
Zero-point energy: 180.1 kcal/mol
Entropy at 298.15 K (vibrations below 60 cm^-1 counted as 60): 512.7 J/(mol K)
Rotational constants (GHz): 0.798, 0.375, 0.316

34
C[C@@H]1CN[C@]2(C(=O)OC(=O)O)CCOCC[C@H]12 C11H17NO5
C 1.085 0.190 2.951
C 1.343 0.920 1.639
C 0.373 2.080 1.441
N -0.837 1.378 1.015
C -0.444 0.327 0.061
C -0.580 0.899 -1.345
O 0.265 1.555 -1.915
O -1.829 0.697 -1.837
C -2.268 1.136 -3.103
O -3.371 0.852 -3.426
O -1.400 1.825 -3.805
C -1.335 -0.897 0.260
C -1.088 -1.982 -0.803
O 0.069 -1.710 -1.581
C 1.283 -2.053 -0.932
C 1.451 -1.382 0.427
C 1.063 0.086 0.372
H 1.730 -0.681 3.059
H 1.282 0.854 3.792
H 0.048 -0.137 3.020
H 2.375 1.272 1.621
H 0.762 2.773 0.685
H 0.176 2.633 2.358
H -1.571 1.981 0.670
H -0.565 1.903 -3.290
H -2.376 -0.580 0.230
H -1.147 -1.263 1.267
H -1.909 -2.004 -1.514
H -1.004 -2.972 -0.345
H 2.067 -1.723 -1.612
H 1.350 -3.141 -0.829
H 0.874 -1.911 1.186
H 2.500 -1.472 0.721
H 1.628 0.548 -0.439